**Conformers, calculated (isolated molecules, atoms numbered as in the SMILES, hydrogens last, machine-learned potential, ±0.1 kcal/mol)**

CN(C)C/C=C\C(C)(C)C:

conformer: shape | ΔE (kcal/mol)
- 1: C1-N2-C4-C5 -69°; N2-C4-C5-C6 136°; C5-C6-C7-C8 177° | 0.00
- 2: C1-N2-C4-C5 176°; N2-C4-C5-C6 -64°; C5-C6-C7-C8 -29° | 0.29
- 3: C1-N2-C4-C5 70°; N2-C4-C5-C6 -129°; C5-C6-C7-C8 3° | 0.79
- 4: C1-N2-C4-C5 -168°; N2-C4-C5-C6 -124°; C5-C6-C7-C8 -1° | 0.79

NC(=O)c1cocc1Cc1ccccc1:

- 1: H16-N1-C2-O3 159°; N1-C2-C4-C5 167°; C7-C8-C9-C10 -110°; C8-C9-C10-C11 32° | 0.00
- 2: H16-N1-C2-O3 -9°; N1-C2-C4-C5 28°; C7-C8-C9-C10 -108°; C8-C9-C10-C11 -111° | 0.49
- 3: H16-N1-C2-O3 158°; N1-C2-C4-C5 -17°; C7-C8-C9-C10 2°; C8-C9-C10-C11 90° | 0.80